## Enthalpies of isomers of C6H9NO4, computed (gas phase, 298.15 K, machine-learned potential, ±0.009 eV)

isomer: enthalpy above the lowest of these (eV)
- COC(=O)[C@@H](O)/C=C/C(N)=O: 0.000
- COC(=O)[C@@H](O)/C=C\C(N)=O: 0.128